## Calculated geometry and vibrations of N=C(N)CN, C2H7N3 (gas phase, Å, at the energy minimum)

12
N=C(N)CN C2H7N3
N 1.25 1.15 -1.06
C 0.56 0.57 -0.16
N 0.16 1.08 1.05
C 0.17 -0.88 -0.36
N -1.18 -1.14 0.15
H 1.49 2.10 -0.78
H -0.63 0.61 1.46
H 0.18 2.07 1.16
H 0.87 -1.49 0.21
H 0.32 -1.11 -1.42
H -1.87 -0.82 -0.51
H -1.32 -2.14 0.26

Frequencies (harmonic, cm-1): 102, 252, 310, 450, 488, 503, 590, 634, 837, 868, 890, 988, 1080, 1133, 1159, 1181, 1320, 1393, 1454, 1499, 1627, 1666, 1718, 3053, 3102, 3451, 3515, 3559, 3603, 3689
Zero-point energy: 276 kJ/mol
Entropy at 298.15 K (vibrations below 60 cm^-1 counted as 60): 312.5 J/(mol K)
Rotational constants (GHz): 9.001, 4.018, 3.002